**Tautomers, calculated (gas phase, 298.15 K, from a machine-learned potential, ±0.5 kcal/mol)**

tautomer A: tautomer B | ΔH (A to B) (kcal/mol) | ΔG (A to B) (kcal/mol) | B at equilibrium (%)
COC(=O)COC(O)C=S: COC(=O)COC(=O)CS | -28.2 | -28.7 | >99
COC(O)=COC(O)C=S: COC(=O)COC(=O)CS | -53.3 | -53.8 | >99
COC(O)=COC(=O)CS: COC(=O)COC(=O)CS | -28.2 | -27.9 | >99
COC(O)=COC(O)=CS: COC(=O)COC(=O)CS | -48.4 | -48.8 | >99